# Reaction enthalpies from bond strengths, calculated (gas phase, 298.15 K, bond dissociation enthalpies in kJ/mol, ±3 kJ/mol)

c1ccc(Cc2ccc3ccoc3c2)cc1 + O → OCc1ccccc1 + c1ccc2occc2c1; broken C-C in c1ccc(Cc2ccc3ccoc3c2)cc1 380.5, O-H in O 496.4; formed C-O in OCc1ccccc1 340.2, C-H in c1ccc2occc2c1 473.1; ΔH 876.9 - 813.3 = 63.6 kJ/mol